Conformers (calculated, gas phase, atoms numbered as in the SMILES, hydrogens last, from a machine-learned potential, ±0.1 kcal/mol):

CC(=O)O[C@H](NS)C(=O)O

conformer	shape	relative energy (kcal/mol)
1	C1-C2-O4-C5 -179°; C2-O4-C5-N6 -72°; O4-C5-N6-S7 -64°; C5-N6-S7-H16 62°; O4-C5-C8-O9 -4°	0.00
2	C1-C2-O4-C5 -178°; C2-O4-C5-N6 -74°; O4-C5-N6-S7 -55°; C5-N6-S7-H16 59°; O4-C5-C8-O9 -23°	0.47
3	C1-C2-O4-C5 -170°; C2-O4-C5-N6 -151°; O4-C5-N6-S7 -56°; C5-N6-S7-H16 59°; O4-C5-C8-O9 -22°	1.27
4	C1-C2-O4-C5 -177°; C2-O4-C5-N6 -175°; O4-C5-N6-S7 152°; C5-N6-S7-H16 65°; O4-C5-C8-O9 27°	1.49
5	C1-C2-O4-C5 -170°; C2-O4-C5-N6 51°; O4-C5-N6-S7 66°; C5-N6-S7-H16 -68°; O4-C5-C8-O9 -117°; hydrogen bond O10-H···O3 1.75 Å	1.75

CC(=O)ON[C@H](B(O)O)C(=O)O

conformer	shape	relative energy (kcal/mol)
1	C1-C2-O4-N5 -177°; C2-O4-N5-C6 -113°; O4-N5-C6-B7 -137°; N5-C6-B7-O8 23°; C6-B7-O8-H18 179°; hydrogen bond N5-H···O8 2.22 Å; hydrogen bond O9-H···O11 1.91 Å; hydrogen bond O12-H···O3 1.87 Å	0.00
2	C1-C2-O4-N5 -178°; C2-O4-N5-C6 -137°; O4-N5-C6-B7 -171°; N5-C6-B7-O8 24°; C6-B7-O8-H18 -2°; hydrogen bond N5-H···O3 2.03 Å	5.03
3	C1-C2-O4-N5 -171°; C2-O4-N5-C6 -83°; O4-N5-C6-B7 -38°; N5-C6-B7-O8 -174°; C6-B7-O8-H18 4°	9.41
4	C1-C2-O4-N5 178°; C2-O4-N5-C6 85°; O4-N5-C6-B7 169°; N5-C6-B7-O8 -18°; C6-B7-O8-H18 -180°	11.97
5	C1-C2-O4-N5 -1°; C2-O4-N5-C6 -113°; O4-N5-C6-B7 -42°; N5-C6-B7-O8 -57°; C6-B7-O8-H18 176°	15.10

CC(=O)ON[C@H](CC(=O)O)C(=O)O

conformer	shape	relative energy (kcal/mol)
1	C1-C2-O4-N5 177°; C2-O4-N5-C6 123°; O4-N5-C6-C7 47°; N5-C6-C7-C8 61°; C6-C7-C8-O9 -1°; hydrogen bond N5-H···O9 2.26 Å; hydrogen bond O13-H···O3 2.07 Å	0.00
2	C1-C2-O4-N5 -178°; C2-O4-N5-C6 -103°; O4-N5-C6-C7 -70°; N5-C6-C7-C8 171°; C6-C7-C8-O9 -21°; hydrogen bond N5-H···O3 2.02 Å	2.19
3	C1-C2-O4-N5 178°; C2-O4-N5-C6 -88°; O4-N5-C6-C7 -75°; N5-C6-C7-C8 160°; C6-C7-C8-O9 -32°	2.66
4	C1-C2-O4-N5 -178°; C2-O4-N5-C6 -136°; O4-N5-C6-C7 -179°; N5-C6-C7-C8 172°; C6-C7-C8-O9 119°; hydrogen bond N5-H···O3 2.03 Å	3.00
5	C1-C2-O4-N5 -178°; C2-O4-N5-C6 87°; O4-N5-C6-C7 -152°; N5-C6-C7-C8 -62°; C6-C7-C8-O9 -4°	3.48